Calculated isomers (gas phase, 298.15 K):

**C5H7F3 (±0.008 eV)**

isomer,enthalpy above the lowest of these (eV)
C/C(=C\C(F)F)CF,0.000
C/C(=C/C(F)F)CF,0.033

**C12H26BNO5 (±0.013 eV)**

isomer,enthalpy above the lowest of these (eV)
COB(O)[C@H](C[C@@H]1C[C@H](O)[C@H](O)C1)OC(C)(C)CN,0.000
COB(O)[C@H](C[C@H]1C[C@H](O)[C@H](O)C1)OC(C)(C)CN,0.036
COB(O)[C@H](CC1C[C@H](O)[C@@H](O)C1)OC(C)(C)CN,0.098

**C5H2ClN3O (±0.02 eV)**

isomer,enthalpy above the lowest of these (eV)
N#Cc1nc(O)cc(Cl)n1,0.000
OC#Cc1ncnnc1Cl,3.332